## Geometry (computed, gas phase, Å, at the energy minimum)

### CS[C@@H](F)c1ccccc1, C8H9FS

Rotational constants (GHz): 2.082, 0.781, 0.715

19
C8H9FS
H -0.7185 0.2732 2.1952
C 0.3304 -1.0924 -0.7206
C 1.6217 -1.4510 -0.3417
H -0.0227 -1.2978 -1.7200
C 2.0700 -1.1970 0.9475
H -0.7640 3.2742 -1.4067
C -1.9029 -0.0460 -0.1969
H 2.2746 -1.9309 -1.0568
H -2.6356 -0.3869 0.5351
F -2.2411 -0.6210 -1.4128
C -0.0636 -0.2184 1.4879
H 0.2374 1.9693 -0.7380
H 1.5625 -0.3837 2.8706
H -0.7185 1.7026 -2.2219
C -0.6899 2.2001 -1.2563
S -2.1182 1.7372 -0.2615
H 3.0718 -1.4776 1.2396
C -0.5148 -0.4728 0.1931
C 1.2216 -0.5811 1.8643

### CS[C@@H](O)c1ccccc1, C8H10OS

Rotational constants (GHz): 2.113, 0.778, 0.719

20
C8H10OS
H 0.9636 1.7192 -2.6820
C -0.5208 0.3036 -0.2336
S 1.5877 2.0941 -0.1080
H -1.1685 1.5591 1.3808
H -1.0396 -3.0394 -0.4119
O 0.4274 1.0287 -2.2848
C -1.1493 0.5514 0.9869
H -0.5579 2.3008 -0.9842
C 2.5253 0.5676 0.0816
C -1.6970 -1.7844 1.1977
H 3.4987 0.8464 0.4769
C -1.0714 -2.0341 -0.0162
H -2.1544 -2.5926 1.7506
H 2.0269 -0.1040 0.7762
H 2.6539 0.0816 -0.8821
C -0.4845 -0.9939 -0.7332
C 0.1233 1.4450 -0.9733
H -2.2225 -0.2811 2.6416
H -0.0057 -1.1827 -1.6817
C -1.7354 -0.4852 1.6985

### CS[C@@H](c1ccccc1)C(F)F, C9H10F2S

Rotational constants (GHz): 1.347, 0.540, 0.456

22
C9H10F2S
H -1.3114 -1.1027 -0.4348
H 0.4317 2.1071 -3.3031
C 1.2596 1.0193 0.3052
F 0.9246 -2.3658 -0.7051
C 0.2448 0.3679 -0.3972
C 1.9726 2.0537 -0.2887
S -1.2707 -0.1675 1.7755
C -2.5495 -1.4048 2.0675
H 2.7571 2.5509 0.2638
H -0.8305 0.2671 -2.2482
C 0.4031 -1.9471 0.4778
H -3.1602 -1.0123 2.8772
H 2.2332 3.2518 -2.0508
H 1.4851 0.7277 1.3230
C 0.6660 1.8050 -2.2922
F -0.2892 -3.0015 0.9852
C -0.5184 -0.7667 0.2354
C -0.0463 0.7695 -1.6979
H -3.1714 -1.5191 1.1824
H -2.1304 -2.3621 2.3565
C 1.6782 2.4479 -1.5893
H 1.2223 -1.7183 1.1576

### CS[C@@H](c1ccccc1)c1ccncc1, C13H13NS

Rotational constants (GHz): 0.760, 0.406, 0.323

28
C13H13NS
H -1.5463 2.2817 -3.6733
C -2.0077 2.5813 -0.3318
C -1.4062 1.3997 0.0819
C 2.2181 -0.3488 0.0361
N 3.1186 -0.0049 2.2372
H -2.5258 3.8264 -2.0036
C 0.9356 -0.5424 0.5416
H -0.1631 -3.7120 -0.4434
C 0.7774 -0.4707 1.9215
S -1.5257 -1.8420 0.2348
C 1.8865 -0.1983 2.7143
H 4.2655 0.0655 0.5328
H -1.2734 -4.0927 0.8832
C -0.9137 0.8524 -2.2057
H -1.3656 1.1567 1.1349
H -0.1903 -0.6424 2.3727
H 0.1913 -1.2638 -1.3084
C -2.0598 2.9054 -1.6840
H -0.4929 0.1755 -2.9381
H -2.4346 3.2499 0.4023
C -0.2102 -0.7736 -0.4192
C -0.5784 -3.3515 0.4958
C -1.5102 2.0388 -2.6207
C 3.2630 -0.0858 0.9122
H 2.4034 -0.3970 -1.0290
H 1.7808 -0.1363 3.7897
C -0.8547 0.5241 -0.8537
H 0.2184 -3.1953 1.2199

### CSCc1ccccc1, C8H10S

Rotational constants (GHz): 2.968, 0.846, 0.780

19
C8H10S
C -0.0098 1.5637 -0.1251
C -0.1174 0.2709 -0.6409
C -2.1034 -0.0637 0.7019
H -2.9163 -0.7014 1.0195
C 0.8950 -0.2470 -1.6199
H -0.8490 3.0444 1.1746
C -1.1689 -0.5368 -0.2161
C 2.1047 -1.7218 0.3647
H 0.8139 2.1918 -0.4384
H 0.5501 -1.1772 -2.0714
H -1.2603 -1.5412 -0.6095
H 1.3980 -1.3039 1.0784
H -2.7178 1.5977 1.9130
H 1.0637 0.4723 -2.4211
H 3.0262 -1.9792 0.8808
S 2.5355 -0.5132 -0.8957
H 1.6879 -2.6205 -0.0869
C -0.9403 2.0392 0.7879
C -1.9917 1.2257 1.2044

### C[Si](C)(C)[C@@H](CCO)c1ccccc1, C12H20OSi

Rotational constants (GHz): 0.710, 0.493, 0.375

34
C12H20OSi
H 0.9477 -0.4861 3.5562
H -2.3659 -0.7136 -1.0009
H 2.6005 -0.8106 -0.3640
H -0.6510 3.6112 1.4216
C 2.4781 -0.8796 0.7172
H 2.8523 0.0437 1.1620
C -0.8821 2.7298 0.8257
C 0.1118 -2.7751 0.3648
H -1.4100 -0.0390 0.9825
H -0.6456 0.3588 -4.7730
C 0.4887 0.8940 -3.0275
H -2.5534 1.8990 0.3018
C -0.5988 0.3385 -3.6938
C -1.5622 -0.2585 -1.5675
H -0.6704 2.9676 -0.2195
H -0.1220 1.4522 2.3648
H 1.1320 -2.2296 3.3933
O -2.2701 2.4891 1.0032
C -0.4752 0.2910 -0.8827
C 0.5494 0.8695 -1.6391
H -0.4752 -1.5079 3.3527
H -2.4800 -0.6694 -3.4607
H 3.1117 -1.6947 1.0716
C -0.0237 1.5579 1.2828
H 0.1719 -2.6947 -0.7213
H -0.9240 -2.9982 0.6261
H 0.7232 -3.6240 0.6745
C 0.5616 -1.3677 3.0435
H 1.0232 1.8059 1.0841
H 1.4027 1.3078 -1.1382
Si 0.6979 -1.2044 1.1860
C -1.6263 -0.2379 -2.9570
C -0.4097 0.2265 0.6208
H 1.2925 1.3484 -3.5899